Geometry of O=C(O)[C@H]1CCC[C@H]2CCS[C@@H]21, C9H14O2S (computed, isolated molecules, Å, at the energy minimum)

Rotational constants (GHz): 1.118, 0.737, 0.489

26
O=C(O)[C@H]1CCC[C@H]2CCS[C@@H]21
C 0.04 -0.74 -0.15
H 1.64 2.29 -0.51
S -0.50 -1.93 -1.43
C 0.58 0.45 -0.92
O -2.85 -1.20 2.05
H -1.87 0.17 0.27
H -0.16 -0.64 -3.44
H 1.77 0.62 -2.74
C 1.24 1.43 0.03
C 0.50 -1.14 -2.74
H -3.11 -1.97 2.58
O -1.02 -2.48 1.86
H 2.08 0.94 0.53
C 0.22 1.89 1.07
H 2.28 -0.65 -1.62
H -0.56 2.47 0.56
H 0.68 2.56 1.80
H 1.05 -1.91 -3.28
H -1.21 1.08 2.47
C -1.05 -0.30 0.81
H 0.84 -1.21 0.42
H 0.31 0.20 2.41
H -0.28 0.96 -1.38
C 1.41 -0.14 -2.04
C -0.44 0.72 1.80
C -1.60 -1.46 1.60